Computed enthalpies of isomers (isolated molecules, 298.15 K)

C6H13N3OSi (±0.5 kcal/mol)

isomer                  enthalpy above the lowest of these (kcal/mol)
COc1ncn([Si](C)(C)C)n1  0.0
COc1cnn([Si](C)(C)C)n1  16.1

C7H14O (±0.18 kcal/mol)

isomer         enthalpy above the lowest of these (kcal/mol)
CCO/C=C/C(C)C  0.0
CCO/C=C\C(C)C  1.4

C12H10BrF3 (±0.3 kcal/mol)

isomer                            enthalpy above the lowest of these (kcal/mol)
FC(F)(F)c1ccc(/C=C(/Br)C2CC2)cc1  0.0
FC(F)(F)c1ccc(/C=C(\Br)C2CC2)cc1  0.0

C14H17NO4 (±0.3 kcal/mol)

isomer                                                   enthalpy above the lowest of these (kcal/mol)
C#C[C@@H]1CC[C@@]2(C(=O)OC)C[C@@]2(C(N)=O)[C@H]1C(C)=O   0.0
C#C[C@@H]1CC[C@@]2(C(=O)OC)C[C@@]2(C(N)=O)[C@@H]1C(C)=O  4.4
C#C[C@@H]1CC[C@@]2(C(=O)OC)C[C@]2(C(N)=O)[C@H]1C(C)=O    34.8

C10H14O (±0.2 kcal/mol)

isomer               enthalpy above the lowest of these (kcal/mol)
CC#CC/C(O)=C/C1CCC1  0.0
CC#CC/C(O)=C\C1CCC1  1.4

C8H14N2 (±0.2 kcal/mol)

isomer                     enthalpy above the lowest of these (kcal/mol)
CC[C@@H]1CCC[C@@H](C#N)N1  0.0
CC[C@@H]1CCC[C@H](C#N)N1   1.2